**Bonds broken and formed, computed (isolated molecules, 298.15 K, bond dissociation enthalpies in kJ/mol, ±2 kJ/mol)**

FC(F)(F)OC1COO1 + F → FC1COO1 + OC(F)(F)F: ΔH -1.3 kJ/mol
  broken: C-O in FC(F)(F)OC1COO1 418.2, F-H in F 570.3
  formed: C-F in FC1COO1 489.7, O-H in OC(F)(F)F 500.1